Reaction enthalpies from bond strengths, computed (gas phase, 298.15 K, bond dissociation enthalpies in kcal/mol, ±0.6 kcal/mol)

COC(=O)C1CCCC1[N+](=O)[O-] + bromine (BrBr) -> COC(=O)C1(Br)CCCC1[N+](=O)[O-] + hydrogen bromide (Br): ΔH -9.0 kcal/mol
  broken: C-H in COC(=O)C1CCCC1[N+](=O)[O-] 90.5, Br-Br in bromine (BrBr) 46.0
  formed: C-Br in COC(=O)C1(Br)CCCC1[N+](=O)[O-] 58.3, H-Br in hydrogen bromide (Br) 87.2